## Vibrations, calculated (gas phase, harmonic)

### NN(/C=C\c1cccc2ccc(C(=O)O)cc12)c1conn1, C15H12N4O3

Frequencies (harmonic, cm-1): 18, 33, 46, 58, 77, 77, 130, 142, 154, 188, 199, 238, 272, 302, 327, 338, 344, 379, 413, 472, 483, 496, 510, 515, 528, 571, 594, 606, 614, 631, 659, 705, 706, 717, 741, 752, 763, 778, 782, 810, 843, 865, 888, 908, 926, 935, 944, 962, 982, 991, 1000, 1026, 1058, 1081, 1108, 1119, 1129, 1158, 1179, 1195, 1221, 1235, 1257, 1289, 1315, 1319, 1344, 1354, 1366, 1384, 1399, 1414, 1437, 1449, 1482, 1492, 1548, 1622, 1635, 1649, 1666, 1692, 1712, 1795, 3174, 3177, 3183, 3185, 3203, 3206, 3216, 3224, 3325, 3462, 3546, 3779
Zero-point energy: 6.957 eV
Entropy at 298.15 K (vibrations below 60 cm^-1 counted as 60): 575.6 J/(mol K)
Rotational constants (GHz): 0.388, 0.212, 0.153

### N#CCC[C@H](CS)C(F)(F)F, C6H8F3NS

Frequencies (harmonic, cm-1): 21, 55, 76, 94, 164, 181, 212, 253, 261, 279, 328, 370, 428, 454, 551, 572, 588, 660, 757, 776, 802, 851, 902, 954, 1020, 1041, 1094, 1127, 1156, 1198, 1214, 1242, 1283, 1296, 1302, 1355, 1369, 1411, 1422, 1485, 1488, 1497, 2297, 2701, 3055, 3064, 3075, 3080, 3113, 3133, 3136
Zero-point energy: 3.735 eV
Entropy at 298.15 K (vibrations below 60 cm^-1 counted as 60): 453.9 J/(mol K)
Rotational constants (GHz): 0.942, 0.789, 0.522

### OCCSc1nnsn1, C3H5N3OS2

Frequencies (harmonic, cm-1): 50, 66, 123, 175, 227, 264, 354, 387, 453, 492, 539, 629, 682, 718, 812, 842, 860, 948, 984, 1047, 1100, 1164, 1195, 1232, 1280, 1320, 1389, 1420, 1429, 1451, 1516, 3045, 3073, 3106, 3139, 3808
Zero-point energy: 2.561 eV
Entropy at 298.15 K (vibrations below 60 cm^-1 counted as 60): 398.7 J/(mol K)
Rotational constants (GHz): 2.604, 0.704, 0.625